## Electron affinities of radicals, calculated (gas phase, 298.15 K, ±0.5 kcal/mol)

| radical | anion | electron affinity (kcal/mol) |
| --- | --- | --- |
| C=CCCOC(=S)CCC[O] | C=CCCOC(=S)CCC[O-] | 52.8 |